**Calculated proton affinities (gas phase, 298.15 K, ±2 kJ/mol)**

COC(=O)c1ccc(S(C)(=O)=O)nc1:

{"ion_formed": "COC(=O)c1ccc(S(C)(=O)=O)[nH+]c1", "atom": "N", "proton_affinity_kj_per_mol": 895.8}
{"ion_formed": "COC(=O)c1ccc(S(C)(=O)=[OH+])nc1", "atom": "O", "proton_affinity_kj_per_mol": 835.1}
{"ion_formed": "COC(=[OH+])c1ccc(S(C)(=O)=O)nc1", "atom": "O", "proton_affinity_kj_per_mol": 797.6}
{"ion_formed": "C[OH+]C(=O)c1ccc(S(C)(=O)=O)nc1", "atom": "O", "proton_affinity_kj_per_mol": 707.5}

CN(C)C1CN1c1ccc(C(F)(F)F)cc1:

{"ion_formed": "C[NH+](C)C1CN1c1ccc(C(F)(F)F)cc1", "atom": "N", "proton_affinity_kj_per_mol": 934.2}
{"ion_formed": "CN(C)C1C[NH+]1c1ccc(C(F)(F)F)cc1", "atom": "N", "proton_affinity_kj_per_mol": 922.5}

CC(=O)CC(C)(C)C(N)=O:

{"ion_formed": "CC(=O)CC(C)(C)C(N)=[OH+]", "atom": "O", "proton_affinity_kj_per_mol": 939.0}

CC1NC(=O)C1c1ccc(F)cc1:

{"ion_formed": "CC1NC(=[OH+])C1c1ccc(F)cc1", "atom": "O", "proton_affinity_kj_per_mol": 879.3}